**Calculated enthalpies of isomers (gas phase, 298.15 K)**

C12H20O (±0.6 kcal/mol)

{"isomer": "C=C[C@H](CO)C[C@H](C=C)C1CCC1", "relative_enthalpy_kcal_per_mol": 39.2}
{"isomer": "C=C[C@H](COC)C[C@@H](C=C)C1CC1", "relative_enthalpy_kcal_per_mol": 50.7}
{"isomer": "C=C[C@H](CCO)C[C@@H](C=C)C(=C)C", "relative_enthalpy_kcal_per_mol": 33.0}
{"isomer": "C=C[C@H](CCO)C[C@H](C=C)C1CC1", "relative_enthalpy_kcal_per_mol": 42.7}
{"isomer": "C=C[C@H](COC)C[C@@H](C=C)C(=C)C", "relative_enthalpy_kcal_per_mol": 42.7}
{"isomer": "CC(=O)C[C@@H]1CC[C@@H](C2CC2)CC1", "relative_enthalpy_kcal_per_mol": 0.0}
{"isomer": "C=C[C@H](C[C@@H](C=C)C1CCC1)OC", "relative_enthalpy_kcal_per_mol": 46.2}
{"isomer": "C=C[C@@H](C[C@@H](C=C)C(C)=O)C(C)C", "relative_enthalpy_kcal_per_mol": 14.1}

C7H5NS (±0.19 kcal/mol)

{"isomer": "N#C/C=C/c1cccs1", "relative_enthalpy_kcal_per_mol": 0.0}
{"isomer": "N#C/C=C\\c1cccs1", "relative_enthalpy_kcal_per_mol": 0.5}

C8H20O3SSi (±0.6 kcal/mol)

{"isomer": "COC(C[S@](C)=O)(OC)[Si](C)(C)C", "relative_enthalpy_kcal_per_mol": 7.2}
{"isomer": "COC(C[Si](C)(C)C)(OC)[S@](C)=O", "relative_enthalpy_kcal_per_mol": 0.0}

C10H16F3NO3 (±0.3 kcal/mol)

{"isomer": "COC(=O)[C@H]1CO[C@@H](CN)C[C@@H](C(F)(F)F)C1", "relative_enthalpy_kcal_per_mol": 1.3}
{"isomer": "COC(=O)[C@H]1CO[C@@H](CN)C[C@H](C(F)(F)F)C1", "relative_enthalpy_kcal_per_mol": 0.0}
{"isomer": "COC(=O)[C@H]1CO[C@H](CN)C[C@@H](C(F)(F)F)C1", "relative_enthalpy_kcal_per_mol": 0.9}
{"isomer": "COC(=O)[C@H]1CO[C@H](CN)C[C@H](C(F)(F)F)C1", "relative_enthalpy_kcal_per_mol": 0.3}

C4H7BrOS (±0.3 kcal/mol)

{"isomer": "CS[C@H](Br)CC=O", "relative_enthalpy_kcal_per_mol": 10.6}
{"isomer": "CCSC(=O)CBr", "relative_enthalpy_kcal_per_mol": 0.0}
{"isomer": "CSC/C(O)=C/Br", "relative_enthalpy_kcal_per_mol": 14.9}
{"isomer": "S[C@H]1C[C@H](Br)CO1", "relative_enthalpy_kcal_per_mol": 10.2}
{"isomer": "CC(=O)[C@H](Br)CS", "relative_enthalpy_kcal_per_mol": 0.8}
{"isomer": "C/C(Br)=C/[S@](C)=O", "relative_enthalpy_kcal_per_mol": 32.9}
{"isomer": "CSC[C@H](Br)C=O", "relative_enthalpy_kcal_per_mol": 11.3}

C6H9NO4 (±0.2 kcal/mol)

{"isomer": "NC[C@H]1C[C@@H](C(=O)O)C(=O)O1", "relative_enthalpy_kcal_per_mol": 0.7}
{"isomer": "NC[C@H]1C[C@H](C(=O)O)C(=O)O1", "relative_enthalpy_kcal_per_mol": 0.0}

C11H20O2 (±0.2 kcal/mol)

{"isomer": "CC(C)(C)[C@H]1CC[C@@H](CC(=O)O)C1", "relative_enthalpy_kcal_per_mol": 0.3}
{"isomer": "CC(C)(C)[C@H]1CC[C@H](CC(=O)O)C1", "relative_enthalpy_kcal_per_mol": 0.0}

C16H28N4O (±0.3 kcal/mol)

{"isomer": "NC[C@H]1CN[C@@]2(NCc3cnoc3)CCCCCC[C@H]2C1", "relative_enthalpy_kcal_per_mol": 4.7}
{"isomer": "NC[C@H]1CN[C@]2(NCc3cnoc3)CCCCCC[C@H]2C1", "relative_enthalpy_kcal_per_mol": 1.0}
{"isomer": "NC[C@H]1CN[C@@]2(NCc3cnoc3)CCCCCC[C@@H]2C1", "relative_enthalpy_kcal_per_mol": 5.9}
{"isomer": "NC[C@H]1CN[C@]2(NCc3cnoc3)CCCCCC[C@@H]2C1", "relative_enthalpy_kcal_per_mol": 0.0}